Enthalpies of isomers (calculated, gas phase, 298.15 K):

**C14H11N5O3S2 (±4 kJ/mol)**

| isomer | relative enthalpy (kJ/mol) |
| --- | --- |
| O=S(=O)(/C=C/c1noc(CSc2ccnnn2)n1)c1ccccc1 | 325 |
| O=C(Nc1ccc(NS(=O)(=O)c2ccccc2)cc1)c1nnsn1 | 0 |

**C14H26N4O3S (±1.3 kJ/mol)**

| isomer | relative enthalpy (kJ/mol) |
| --- | --- |
| NC(=O)[C@@H]1CCSC[C@@H](N)[C@@H](C(=O)[C@H]2C[C@H](NO)C[C@@H]2N)C1 | 1 |
| NC(=O)[C@@H]1CCSC[C@@H](N)[C@@H](C(=O)[C@H]2C[C@@H](NO)C[C@@H]2N)C1 | 0 |
| NC(=O)[C@@H]1CCSC[C@@H](N)[C@H](C(=O)[C@@H]2C[C@@H](NO)C[C@H]2N)C1 | 3 |
| NC(=O)[C@@H]1CCSC[C@@H](N)[C@H](C(=O)[C@@H]2C[C@H](NO)C[C@@H]2N)C1 | 3 |

**C13H13F3O (±1.1 kJ/mol)**

| isomer | relative enthalpy (kJ/mol) |
| --- | --- |
| CC(=O)CC/C=C\c1ccc(C(F)(F)F)cc1 | 9 |
| CC(=O)CC/C=C/c1ccc(C(F)(F)F)cc1 | 0 |

**C11H17NO2S (±3 kJ/mol)**

| isomer | relative enthalpy (kJ/mol) |
| --- | --- |
| Cc1ccc(C[C@@H](CN)S(C)(=O)=O)cc1 | 0 |
| C[C@@H](Cc1cccs1)OC(=O)CN(C)C | 25 |
| CS(=O)(=O)C[C@@H](N)CCc1ccccc1 | 2 |

**C5H6ClF3O2 (±0.9 kJ/mol)**

| isomer | relative enthalpy (kJ/mol) |
| --- | --- |
| FC(F)(F)OC[C@@H](Cl)[C@@H]1CO1 | 0 |
| FC(F)(F)OC[C@@H](Cl)[C@H]1CO1 | 1 |

**C8H12F2O3S (±1 kJ/mol)**

| isomer | relative enthalpy (kJ/mol) |
| --- | --- |
| COC(=O)O[C@@H]1CSCC[C@H]1C(F)F | 0 |
| COC(=O)O[C@@H]1CSCC[C@@H]1C(F)F | 10 |

**C10H18O2 (±2 kJ/mol)**

| isomer | relative enthalpy (kJ/mol) |
| --- | --- |
| C#CCCOCOCC(C)(C)C | 250 |
| CC(C)(C)[C@@H]1C[C@@H](O)CCC1=O | 8 |
| CC/C(O)=C/C(=O)CC(C)(C)C | 0 |

**C18H28N2O (±1.3 kJ/mol)**

| isomer | relative enthalpy (kJ/mol) |
| --- | --- |
| C=C[C@@H]1[C@@H](N)[C@@H]2CCC[C@@H]2CCN[C@H]1CCc1ccco1 | 14 |
| C=C[C@@H]1[C@@H](N)[C@H]2CCC[C@H]2CCN[C@@H]1CCc1ccco1 | 0 |
| C=C[C@@H]1[C@@H](N)[C@@H]2CCC[C@@H]2CCN[C@@H]1CCc1ccco1 | 12 |
| C=C[C@@H]1[C@@H](N)[C@@H]2CCC[C@H]2CCN[C@H]1CCc1ccco1 | 10 |